## Effects of one substituent, calculated (isolated molecules, 298.15 K, machine-learned potential, ±2 kJ/mol)

### Bond dissociation enthalpy

| substituent | molecule | product | bond dissociation enthalpy (kJ/mol) |
| --- | --- | --- | --- |
| tert-butyl | COC(=O)CC(C)(C)C | [CH2]OC(=O)CC(C)(C)C + [H] | 415 |
| cyclobutyl | COC(=O)CC1CCC1 | [CH2]OC(=O)CC1CCC1 + [H] | 415 |
| methyl | CCC(=O)OC | [CH2]OC(=O)CC + [H] | 415 |
| ethyl | CCCC(=O)OC | [CH2]OC(=O)CCC + [H] | 415 |
| dimethylamino | COC(=O)CN(C)C | [CH2]OC(=O)CN(C)C + [H] | 416 |
| allyl | C=CCCC(=O)OC | [CH2]OC(=O)CCC=C + [H] | 416 |
| 4-methoxyphenyl | COC(=O)Cc1ccc(OC)cc1 | [CH2]OC(=O)Cc1ccc(OC)cc1 + [H] | 416 |
| aminomethyl | COC(=O)CCN | [CH2]OC(=O)CCN + [H] | 416 |
| 4-aminophenyl | COC(=O)Cc1ccc(N)cc1 | [CH2]OC(=O)Cc1ccc(N)cc1 + [H] | 416 |
| 2-furyl | COC(=O)Cc1ccco1 | [CH2]OC(=O)Cc1ccco1 + [H] | 416 |
| phenyl | COC(=O)Cc1ccccc1 | [CH2]OC(=O)Cc1ccccc1 + [H] | 416 |
| amino | COC(=O)CN | [CH2]OC(=O)CN + [H] | 416 |
| methylthio | COC(=O)CSC | [CH2]OC(=O)CSC + [H] | 416 |
| methoxy | COCC(=O)OC | [CH2]OC(=O)COC + [H] | 416 |
| benzyl | COC(=O)CCc1ccccc1 | [CH2]OC(=O)CCc1ccccc1 + [H] | 416 |
| dimethylphosphoryl | COC(=O)CP(C)(C)=O | [CH2]OC(=O)CP(C)(C)=O + [H] | 417 |
| mercapto | COC(=O)CS | [CH2]OC(=O)CS + [H] | 417 |
| 2-thienyl | COC(=O)Cc1cccs1 | [CH2]OC(=O)Cc1cccs1 + [H] | 417 |
| 2-oxopropyl | COC(=O)CCC(C)=O | [CH2]OC(=O)CCC(C)=O + [H] | 417 |
| ethynyl | C#CCC(=O)OC | C#CCC(=O)O[CH2] + [H] | 417 |
| chloromethyl | COC(=O)CCCl | [CH2]OC(=O)CCCl + [H] | 417 |
| 4-pyridyl | COC(=O)Cc1ccncc1 | [CH2]OC(=O)Cc1ccncc1 + [H] | 417 |
| 4-(trifluoromethyl)phenyl | COC(=O)Cc1ccc(C(F)(F)F)cc1 | [CH2]OC(=O)Cc1ccc(C(F)(F)F)cc1 + [H] | 417 |
| 4-nitrophenyl | COC(=O)Cc1ccc([N+](=O)[O-])cc1 | [CH2]OC(=O)Cc1ccc([N+](=O)[O-])cc1 + [H] | 417 |
| dihydroxyboryl | COC(=O)CB(O)O | [CH2]OC(=O)CB(O)O + [H] | 418 |
| acetyl | COC(=O)CC(C)=O | [CH2]OC(=O)CC(C)=O + [H] | 418 |
| chloro | COC(=O)CCl | [CH2]OC(=O)CCl + [H] | 418 |
| acetamido | COC(=O)CNC(C)=O | [CH2]OC(=O)CNC(C)=O + [H] | 418 |
| nitrosooxy | COC(=O)CON=O | [CH2]OC(=O)CON=O + [H] | 418 |
| dimethoxyphosphoryloxy | COC(=O)COP(=O)(OC)OC | [CH2]OC(=O)COP(=O)(OC)OC + [H] | 418 |
| carbamoyl | COC(=O)CC(N)=O | [CH2]OC(=O)CC(N)=O + [H] | 419 |
| methylsulfinyl | COC(=O)CS(C)=O | [CH2]OC(=O)CS(C)=O + [H] | 419 |
| peroxycarboxy | COC(=O)CC(=O)OO | [CH2]OC(=O)CC(=O)OO + [H] | 419 |
| methylsulfonyl | COC(=O)CS(C)(=O)=O | [CH2]OC(=O)CS(C)(=O)=O + [H] | 420 |
| cyano | COC(=O)CC#N | [CH2]OC(=O)CC#N + [H] | 420 |
| nitroamino | COC(=O)CN[N+](=O)[O-] | [CH2]OC(=O)CN[N+](=O)[O-] + [H] | 420 |
| nitro | COC(=O)C[N+](=O)[O-] | [CH2]OC(=O)C[N+](=O)[O-] + [H] | 420 |
| carboxy | COC(=O)CC(=O)O | [CH2]OC(=O)CC(=O)O + [H] | 421 |
| phosphonooxy | COC(=O)COP(=O)(O)O | [CH2]OC(=O)COP(=O)(O)O + [H] | 421 |
| sulfooxy | COC(=O)COS(=O)(=O)O | [CH2]OC(=O)COS(=O)(=O)O + [H] | 422 |

### Proton affinity

| substituent | molecule | product | proton affinity (kJ/mol) |
| --- | --- | --- | --- |
| nitro | COC(=O)COC(=O)C(N)[N+](=O)[O-] | COC(=O)COC(=O)C([NH3+])[N+](=O)[O-] | 872 |
| cyano | COC(=O)COC(=O)C(N)C#N | COC(=O)COC(=O)C([NH3+])C#N | 872 |
| fluoro | COC(=O)COC(=O)C(N)F | COC(=O)COC(=O)C([NH3+])F | 881 |
| bromo | COC(=O)COC(=O)C(N)Br | COC(=O)COC(=O)C([NH3+])Br | 882 |
| chloro | COC(=O)COC(=O)C(N)Cl | COC(=O)COC(=O)C([NH3+])Cl | 884 |
| trifluoromethyl | COC(=O)COC(=O)C(N)C(F)(F)F | COC(=O)COC(=O)C([NH3+])C(F)(F)F | 890 |
| methylsulfonyl | COC(=O)COC(=O)C(N)S(C)(=O)=O | COC(=O)COC(=O)C([NH3+])S(C)(=O)=O | 897 |
| mercapto | COC(=O)COC(=O)C(N)S | COC(=O)COC(=O)C([NH3+])S | 917 |
| formyl | COC(=O)COC(=O)C(N)C=O | COC(=O)COC(=O)C([NH3+])C=O | 921 |
| acetoxy | COC(=O)COC(=O)C(N)OC(C)=O | COC(=O)COC(=O)C([NH3+])OC(C)=O | 922 |
| H | COC(=O)COC(=O)CN | COC(=O)COC(=O)C[NH3+] | 922 |
| methylthio | COC(=O)COC(=O)C(N)SC | COC(=O)COC(=O)C([NH3+])SC | 924 |
| ethynyl | C#CC(N)C(=O)OCC(=O)OC | C#CC([NH3+])C(=O)OCC(=O)OC | 927 |
| hydroxy | COC(=O)COC(=O)C(N)O | COC(=O)COC(=O)C([NH3+])O | 927 |
| methoxy | COC(=O)COC(=O)C(N)OC | COC(=O)COC(=O)C([NH3+])OC | 928 |
| carboxy | COC(=O)COC(=O)C(N)C(=O)O | COC(=O)COC(=O)C([NH3+])C(=O)O | 930 |
| vinyl | C=CC(N)C(=O)OCC(=O)OC | C=CC([NH3+])C(=O)OCC(=O)OC | 936 |
| methyl | COC(=O)COC(=O)C(C)N | COC(=O)COC(=O)C(C)[NH3+] | 937 |
| acetyl | COC(=O)COC(=O)C(N)C(C)=O | COC(=O)COC(=O)C([NH3+])C(C)=O | 939 |
| ethyl | CCC(N)C(=O)OCC(=O)OC | CCC([NH3+])C(=O)OCC(=O)OC | 941 |
| dimethylamino | COC(=O)COC(=O)C(N)N(C)C | COC(=O)COC(=O)C([NH3+])N(C)C | 942 |
| methoxycarbonyl | COC(=O)COC(=O)C(N)C(=O)OC | COC(=O)COC(=O)C([NH3+])C(=O)OC | 943 |
| hydroxymethyl | COC(=O)COC(=O)C(N)CO | COC(=O)COC(=O)C([NH3+])CO | 944 |
| carbamoyl | COC(=O)COC(=O)C(N)C(N)=O | COC(=O)COC(=O)C([NH3+])C(N)=O | 946 |
| phenyl | COC(=O)COC(=O)C(N)c1ccccc1 | COC(=O)COC(=O)C([NH3+])c1ccccc1 | 947 |
| tert-butyl | COC(=O)COC(=O)C(N)C(C)(C)C | COC(=O)COC(=O)C([NH3+])C(C)(C)C | 947 |
| isopropyl | COC(=O)COC(=O)C(N)C(C)C | COC(=O)COC(=O)C([NH3+])C(C)C | 947 |
| cyclopropyl | COC(=O)COC(=O)C(N)C1CC1 | COC(=O)COC(=O)C([NH3+])C1CC1 | 948 |
| amino | COC(=O)COC(=O)C(N)N | COC(=O)COC(=O)C(N)[NH3+] | 948 |
| benzyl | COC(=O)COC(=O)C(N)Cc1ccccc1 | COC(=O)COC(=O)C([NH3+])Cc1ccccc1 | 952 |
| acetamido | COC(=O)COC(=O)C(N)NC(C)=O | COC(=O)COC(=O)C([NH3+])NC(C)=O | 960 |
| aminomethyl | COC(=O)COC(=O)C(N)CN | COC(=O)COC(=O)C([NH3+])CN | 974 |